Conformers (calculated, isolated molecules, atoms numbered as in the SMILES, hydrogens last, ±0.1 kcal/mol)

C=C[C@H](O)OC(=O)CP(C)C

conformer	shape	energy above the lowest (kcal/mol)
1	C1-C2-C3-O4 -127°; C2-C3-O4-H16 172°; C2-C3-O5-C6 -177°; C3-O5-C6-O7 0°; O5-C6-C8-P9 94°; hydrogen bond O4-H···O7 2.12 Å	0.00
2	C1-C2-C3-O4 -9°; C2-C3-O4-H16 171°; C2-C3-O5-C6 -173°; C3-O5-C6-O7 -3°; O5-C6-C8-P9 -95°; hydrogen bond O4-H···O7 2.15 Å	0.99
3	C1-C2-C3-O4 -129°; C2-C3-O4-H16 173°; C2-C3-O5-C6 -175°; C3-O5-C6-O7 -3°; O5-C6-C8-P9 -78°; hydrogen bond O4-H···O7 2.14 Å	1.59
4	C1-C2-C3-O4 -123°; C2-C3-O4-H16 -57°; C2-C3-O5-C6 72°; C3-O5-C6-O7 -2°; O5-C6-C8-P9 -94°; hydrogen bond O4-H···O7 2.06 Å	1.63
5	C1-C2-C3-O4 142°; C2-C3-O4-H16 -59°; C2-C3-O5-C6 75°; C3-O5-C6-O7 -1°; O5-C6-C8-P9 -94°; hydrogen bond O4-H···O7 2.02 Å	2.38

O=C1N[C@H](Oc2ccccc2)[C@@H]1C(F)(F)F

conformer	shape	energy above the lowest (kcal/mol)
1	N3-C4-O5-C6 76°; C4-O5-C6-C7 0°; C4-C12-C13-F14 64°	0.00
2	N3-C4-O5-C6 159°; C4-O5-C6-C7 22°; C4-C12-C13-F14 -56°	0.40
3	N3-C4-O5-C6 71°; C4-O5-C6-C7 80°; C4-C12-C13-F14 -176°	1.33